Calculated conformers of O=C(Nc1ccccn1)NC1CCC1 (gas phase, atoms numbered as in the SMILES, hydrogens last, ±0.004 eV)

conformer: shape, relative energy (eV)
- 1: O1-C2-N3-C4 178°; C2-N3-C4-C5 -178°; O1-C2-N10-C11 -1°; C2-N10-C11-C12 -131°; hydrogen bond N10-H···N9 1.92 Å, 0.000
- 2: O1-C2-N3-C4 -178°; C2-N3-C4-C5 178°; O1-C2-N10-C11 0°; C2-N10-C11-C12 55°; hydrogen bond N10-H···N9 1.92 Å, 0.022
- 3: O1-C2-N3-C4 -180°; C2-N3-C4-C5 179°; O1-C2-N10-C11 -1°; C2-N10-C11-C12 172°; hydrogen bond N10-H···N9 1.93 Å, 0.073